Computed bond dissociation enthalpies (isolated molecules, 298.15 K, some bonds left out, from a machine-learned potential, ±0.5 kcal/mol):

C1=C(Cc2ccccc2)C1c1ccccc1:

bond,radicals formed,bond dissociation enthalpy (kcal/mol)
C-C,[C]1=CC1c1ccccc1 + [CH2]c1ccccc1,87.8
C-C,[CH2]C1=CC1c1ccccc1 + [c]1ccccc1,89.1
C-C,[CH]1C=C1Cc1ccccc1 + [c]1ccccc1,106.2
C-H,[C]1=C(Cc2ccccc2)C1c1ccccc1 + [H],104.9
C-H,[CH](C1=CC1c1ccccc1)c1ccccc1 + [H],77.4
C-H,[c]1ccccc1CC1=CC1c1ccccc1 + [H],113.0
C-H,[c]1cccc(CC2=CC2c2ccccc2)c1 + [H],112.8
C-H,[c]1ccc(CC2=CC2c2ccccc2)cc1 + [H],112.9
C-H,C1=C(Cc2ccccc2)[C]1c1ccccc1 + [H],93.1
C-H,[c]1ccccc1C1C=C1Cc1ccccc1 + [H],112.6
C-H,[c]1cccc(C2C=C2Cc2ccccc2)c1 + [H],112.2
C-H,[c]1ccc(C2C=C2Cc2ccccc2)cc1 + [H],112.8

C1=C(Oc2ccccc2)C1:

bond,radicals formed,bond dissociation enthalpy (kcal/mol)
C-O,[C]1=CC1 + [O]c1ccccc1,76.4
C-H,[C]1=C(Oc2ccccc2)C1 + [H],111.9
C-H,[c]1ccccc1OC1=CC1 + [H],113.1
C-H,[c]1cccc(OC2=CC2)c1 + [H],112.7
C-H,[c]1ccc(OC2=CC2)cc1 + [H],113.6
C-H,[CH]1C=C1Oc1ccccc1 + [H],96.9

C1=C(Oc2ccccc2)C1c1ccncc1:

bond,radicals formed,bond dissociation enthalpy (kcal/mol)
C-O,[C]1=CC1c1ccncc1 + [O]c1ccccc1,74.6
C-C,[CH]1C=C1Oc1ccccc1 + [c]1ccncc1,102.6
C-H,[C]1=C(Oc2ccccc2)C1c1ccncc1 + [H],109.6
C-H,[c]1ccccc1OC1=CC1c1ccncc1 + [H],113.0
C-H,[c]1cccc(OC2=CC2c2ccncc2)c1 + [H],112.8
C-H,[c]1ccc(OC2=CC2c2ccncc2)cc1 + [H],113.7
C-H,C1=C(Oc2ccccc2)[C]1c1ccncc1 + [H],88.5
C-H,[c]1cnccc1C1C=C1Oc1ccccc1 + [H],113.3
C-H,[c]1cc(C2C=C2Oc2ccccc2)ccn1 + [H],107.2

C1=C(c2cccs2)C1c1ccncc1:

bond,radicals formed,bond dissociation enthalpy (kcal/mol)
C-C,[C]1=CC1c1ccncc1 + [c]1cccs1,122.3
C-C,[CH]1C=C1c1cccs1 + [c]1ccncc1,105.0
C-H,[C]1=C(c2cccs2)C1c1ccncc1 + [H],108.3
C-H,[c]1ccsc1C1=CC1c1ccncc1 + [H],116.7
C-H,[c]1csc(C2=CC2c2ccncc2)c1 + [H],115.9
C-H,[c]1ccc(C2=CC2c2ccncc2)s1 + [H],117.4
C-H,C1=C(c2cccs2)[C]1c1ccncc1 + [H],90.4
C-H,[c]1cnccc1C1C=C1c1cccs1 + [H],113.6
C-H,[c]1cc(C2C=C2c2cccs2)ccn1 + [H],107.3

C1=CC1C1CCC1:

bond,radicals formed,bond dissociation enthalpy (kcal/mol)
C-C,[CH]1C=C1 + [CH]1CCC1,91.1
C-H,[C]1=CC1C1CCC1 + [H],107.4
C-H,C1=C[C]1C1CCC1 + [H],98.7
C-H,C1=CC1[C]1CCC1 + [H],95.2
C-H,[CH]1CCC1C1C=C1 + [H],100.4
C-H,[CH]1CC(C2C=C2)C1 + [H],100.2

C1=CC1Cc1ccccc1:

bond,radicals formed,bond dissociation enthalpy (kcal/mol)
C-C,[CH]1C=C1 + [CH2]c1ccccc1,78.1
C-C,[CH2]C1C=C1 + [c]1ccccc1,98.3
C-H,[C]1=CC1Cc1ccccc1 + [H],107.7
C-H,C1=C[C]1Cc1ccccc1 + [H],98.8
C-H,[CH](c1ccccc1)C1C=C1 + [H],85.0
C-H,[c]1ccccc1CC1C=C1 + [H],112.4
C-H,[c]1cccc(CC2C=C2)c1 + [H],112.3
C-H,[c]1ccc(CC2C=C2)cc1 + [H],112.8